## Computed conformers (gas phase, atoms numbered as in the SMILES, hydrogens last, ±0.004 eV)

### c1ncc2cc3c(cc2n1)CNCC3

{"conformer": "1", "shape": "differs in other angles", "relative_energy_ev": 0.000}
{"conformer": "2", "shape": "differs in other angles", "relative_energy_ev": 0.008}

### c1ncc2cc3c(nc2c1/N=N/C1CCC1)NCC3

{"conformer": "1", "shape": "C9-C10-N11-N12 -146°; N11-N12-C13-C14 -133°", "relative_energy_ev": 0.000}
{"conformer": "2", "shape": "C9-C10-N11-N12 149°; N11-N12-C13-C14 -68°", "relative_energy_ev": 0.050}

### c1ncc2cc3ccc(O[C@@H]4CCC[C@@H]5CCN[C@@H]54)cc3cc2n1

{"conformer": "1", "shape": "C8-C9-O10-C11 179°; C9-O10-C11-C12 -80°; O10 on C11 equatorial; C16 on C15 equatorial; N18 on C19 axial", "relative_energy_ev": 0.000}
{"conformer": "2", "shape": "C8-C9-O10-C11 -180°; C9-O10-C11-C12 -158°; O10 on C11 equatorial; C16 on C15 equatorial; N18 on C19 axial", "relative_energy_ev": 0.012}
{"conformer": "3", "shape": "C8-C9-O10-C11 -176°; C9-O10-C11-C12 -161°; O10 on C11 equatorial; C16 on C15 equatorial; N18 on C19 axial", "relative_energy_ev": 0.014}
{"conformer": "4", "shape": "C8-C9-O10-C11 -173°; C9-O10-C11-C12 -163°; O10 on C11 equatorial; C16 on C15 equatorial; N18 on C19 axial", "relative_energy_ev": 0.096}
{"conformer": "5", "shape": "C8-C9-O10-C11 39°; C9-O10-C11-C12 -175°; O10 on C11 equatorial; C16 on C15 equatorial; N18 on C19 axial", "relative_energy_ev": 0.105}

### c1ncc2cc3ccc(O[C@@H]4CCC[C@@H]5CCN[C@H]54)cc3cc2n1

{"conformer": "1", "shape": "C8-C9-O10-C11 179°; C9-O10-C11-C12 -81°; O10 on C11 equatorial; C16 on C15 equatorial; N18 on C19 equatorial", "relative_energy_ev": 0.000}
{"conformer": "2", "shape": "C8-C9-O10-C11 171°; C9-O10-C11-C12 -149°; O10 on C11 equatorial; C16 on C15 equatorial; N18 on C19 equatorial", "relative_energy_ev": 0.003}
{"conformer": "3", "shape": "C8-C9-O10-C11 -35°; C9-O10-C11-C12 -131°; O10 on C11 equatorial; C16 on C15 equatorial; N18 on C19 equatorial", "relative_energy_ev": 0.079}
{"conformer": "4", "shape": "C8-C9-O10-C11 53°; C9-O10-C11-C12 -167°; O10 on C11 equatorial; C16 on C15 equatorial; N18 on C19 equatorial", "relative_energy_ev": 0.114}

### c1ncc2cc3ccc(O[C@@H]4CCC[C@H]5CCN[C@@H]54)cc3cc2n1

{"conformer": "1", "shape": "C8-C9-O10-C11 178°; C9-O10-C11-C12 -79°; O10 on C11 axial; C16 on C15 equatorial; N18 on C19 equatorial", "relative_energy_ev": 0.000}
{"conformer": "2", "shape": "C8-C9-O10-C11 167°; C9-O10-C11-C12 -144°; O10 on C11 axial; C16 on C15 equatorial; N18 on C19 equatorial", "relative_energy_ev": 0.022}
{"conformer": "3", "shape": "C8-C9-O10-C11 -178°; C9-O10-C11-C12 -82°; O10 on C11 axial; C16 on C15 equatorial; N18 on C19 equatorial", "relative_energy_ev": 0.073}
{"conformer": "4", "shape": "C8-C9-O10-C11 -8°; C9-O10-C11-C12 -75°; O10 on C11 axial; C16 on C15 equatorial; N18 on C19 equatorial", "relative_energy_ev": 0.089}

### c1ncc2cc3ccc(O[C@@H]4CCC[C@H]5CCN[C@H]54)cc3cc2n1

{"conformer": "1", "shape": "C8-C9-O10-C11 175°; C9-O10-C11-C12 -76°; O10 on C11 axial; C16 on C15 equatorial; N18 on C19 axial", "relative_energy_ev": 0.000}
{"conformer": "2", "shape": "C8-C9-O10-C11 -179°; C9-O10-C11-C12 -159°; O10 on C11 axial; C16 on C15 equatorial; N18 on C19 axial", "relative_energy_ev": 0.005}
{"conformer": "3", "shape": "C8-C9-O10-C11 178°; C9-O10-C11-C12 -152°", "relative_energy_ev": 0.101}
{"conformer": "4", "shape": "C8-C9-O10-C11 17°; C9-O10-C11-C12 -169°; O10 on C11 axial; C16 on C15 equatorial; N18 on C19 axial", "relative_energy_ev": 0.102}
{"conformer": "5", "shape": "C8-C9-O10-C11 9°; C9-O10-C11-C12 -164°; O10 on C11 axial; C16 on C15 equatorial; N18 on C19 axial", "relative_energy_ev": 0.103}